Computed conformers (isolated molecules, atoms numbered as in the SMILES, hydrogens last, ±0.1 kcal/mol)

CSC[C@@](O)(C#N)c1ccc([N+](=O)[O-])cc1

conformer: shape | ΔE (kcal/mol)
- 1: C1-S2-C3-C4 -86°; S2-C3-C4-O5 -49°; C3-C4-O5-H22 44°; C3-C4-C8-C9 -79°; C10-C11-N12-O13 1° | 0.00
- 2: C1-S2-C3-C4 86°; S2-C3-C4-O5 53°; C3-C4-O5-H22 -41°; C3-C4-C8-C9 115°; C10-C11-N12-O13 0° | 1.77
- 3: C1-S2-C3-C4 105°; S2-C3-C4-O5 -51°; C3-C4-O5-H22 53°; C3-C4-C8-C9 97°; C10-C11-N12-O13 0° | 1.85
- 4: C1-S2-C3-C4 96°; S2-C3-C4-O5 -177°; C3-C4-O5-H22 -178°; C3-C4-C8-C9 76°; C10-C11-N12-O13 -1° | 2.25

C(#C[C@@H]1CNc2ccccc2SC1)c1ccccc1

conformer: shape; ΔE (kcal/mol)
- 1: differs in other angles; 0.00
- 2: differs in other angles; 0.01
- 3: differs in other angles; 0.02
- 4: differs in other angles; 3.63

O=Cc1cc(F)oc1C(=O)O

conformer: shape | ΔE (kcal/mol)
- 1: O1-C2-C3-C4 0°; O7-C8-C9-O10 180°; C8-C9-O11-H14 -180° | 0.00
- 2: O1-C2-C3-C4 0°; O7-C8-C9-O10 0°; C8-C9-O11-H14 -180° | 0.74
- 3: O1-C2-C3-C4 180°; O7-C8-C9-O10 0°; C8-C9-O11-H14 0°; hydrogen bond O11-H···O1 1.69 Å | 0.84
- 4: O1-C2-C3-C4 0°; O7-C8-C9-O10 180°; C8-C9-O11-H14 0° | 2.58
- 5: O1-C2-C3-C4 155°; O7-C8-C9-O10 -14°; C8-C9-O11-H14 178° | 6.04

O=C(/C=C/c1ccncc1)OCC1CC1

- 1: O1-C2-C3-C4 0°; C3-C4-C5-C6 -3°; O1-C2-O11-C12 2°; C2-O11-C12-C13 94°; O11-C12-C13-C14 -85° | 0.00
- 2: O1-C2-C3-C4 0°; C3-C4-C5-C6 -171°; O1-C2-O11-C12 2°; C2-O11-C12-C13 95°; O11-C12-C13-C14 -86° | 0.02
- 3: O1-C2-C3-C4 0°; C3-C4-C5-C6 4°; O1-C2-O11-C12 1°; C2-O11-C12-C13 78°; O11-C12-C13-C14 76° | 0.06
- 4: O1-C2-C3-C4 0°; C3-C4-C5-C6 4°; O1-C2-O11-C12 0°; C2-O11-C12-C13 -177°; O11-C12-C13-C14 151° | 0.23
- 5: O1-C2-C3-C4 179°; C3-C4-C5-C6 -7°; O1-C2-O11-C12 -2°; C2-O11-C12-C13 -94°; O11-C12-C13-C14 153° | 0.70

CO[C@@H]1C[C@@]2(OCSC)O[C@H](NO)N[C@@]2(N/C=N/O)S1

- 1: C1-O2-C3-C4 -172°; C4-C5-O6-C7 59°; C5-O6-C7-S8 95°; O6-C7-S8-C9 -96°; O10-C11-N12-O13 71° | 0.00
- 2: C1-O2-C3-C4 55°; C4-C5-O6-C7 65°; C5-O6-C7-S8 174°; O6-C7-S8-C9 -71°; O10-C11-N12-O13 -71° | 1.89
- 3: C1-O2-C3-C4 -75°; C4-C5-O6-C7 61°; C5-O6-C7-S8 172°; O6-C7-S8-C9 -72°; O10-C11-N12-O13 -79°; hydrogen bond N14-H···O13 2.18 Å | 3.40
- 4: C1-O2-C3-C4 -177°; C4-C5-O6-C7 172°; C5-O6-C7-S8 -153°; O6-C7-S8-C9 -170°; O10-C11-N12-O13 75° | 3.53
- 5: C1-O2-C3-C4 -173°; C4-C5-O6-C7 145°; C5-O6-C7-S8 -107°; O6-C7-S8-C9 75°; O10-C11-N12-O13 62°; hydrogen bond N14-H···N18 2.03 Å | 4.52

CO[C@@H]1C[C@]2(OCSC)O[C@@H](NO)N[C@@]2(N/C=N/O)S1

- 1: C1-O2-C3-C4 65°; C4-C5-O6-C7 -72°; C5-O6-C7-S8 -142°; O6-C7-S8-C9 -60°; O10-C11-N12-O13 97°; hydrogen bond N14-H···O13 2.07 Å | 0.00
- 2: C1-O2-C3-C4 -172°; C4-C5-O6-C7 -72°; C5-O6-C7-S8 -142°; O6-C7-S8-C9 -60°; O10-C11-N12-O13 96°; hydrogen bond N14-H···O13 2.06 Å | 0.63
- 3: C1-O2-C3-C4 -171°; C4-C5-O6-C7 -93°; C5-O6-C7-S8 71°; O6-C7-S8-C9 -93°; O10-C11-N12-O13 -52°; hydrogen bond N14-H···N18 2.06 Å; hydrogen bond N16-H···O2 2.25 Å | 1.77
- 4: C1-O2-C3-C4 -170°; C4-C5-O6-C7 -73°; C5-O6-C7-S8 111°; O6-C7-S8-C9 179°; O10-C11-N12-O13 75°; hydrogen bond O13-H···N14 2.10 Å; hydrogen bond N14-H···N18 2.05 Å | 3.93
- 5: C1-O2-C3-C4 63°; C4-C5-O6-C7 -66°; C5-O6-C7-S8 -105°; O6-C7-S8-C9 93°; O10-C11-N12-O13 96°; hydrogen bond N14-H···O13 2.10 Å | 4.07